Conformers, computed (gas phase, atoms numbered as in the SMILES, hydrogens last, machine-learned potential, ±0.4 kJ/mol)

O=C[C@@H]1CCC[C@H](C(=O)Nc2cccc(Cl)c2)[C@@H]1OC(F)(F)F:

{"conformer": "1", "shape": "O1-C2-C3-C4 -2°; C6-C7-C8-O9 146°; C7-C8-N10-C11 -171°; C8-N10-C11-C12 159°; C7-C18-O19-C20 122°; C2 on C3 equatorial; C8 on C7 equatorial; O19 on C18 axial", "delta_e_kj_per_mol": 0.0}
{"conformer": "2", "shape": "O1-C2-C3-C4 -126°; C6-C7-C8-O9 158°; C7-C8-N10-C11 -175°; C8-N10-C11-C12 178°; C7-C18-O19-C20 120°; C2 on C3 equatorial; C8 on C7 equatorial; O19 on C18 axial", "delta_e_kj_per_mol": 4.2}
{"conformer": "3", "shape": "O1-C2-C3-C4 -5°; C6-C7-C8-O9 -22°; C7-C8-N10-C11 172°; C8-N10-C11-C12 6°; C7-C18-O19-C20 118°; C2 on C3 equatorial; C8 on C7 equatorial; O19 on C18 axial", "delta_e_kj_per_mol": 6.7}
{"conformer": "4", "shape": "O1-C2-C3-C4 -132°; C6-C7-C8-O9 -22°; C7-C8-N10-C11 173°; C8-N10-C11-C12 -173°; C7-C18-O19-C20 119°; C2 on C3 equatorial; C8 on C7 equatorial; O19 on C18 axial", "delta_e_kj_per_mol": 7.7}
{"conformer": "5", "shape": "O1-C2-C3-C4 168°; C6-C7-C8-O9 109°; C7-C8-N10-C11 179°; C8-N10-C11-C12 177°; C7-C18-O19-C20 155°; C2 on C3 equatorial; C8 on C7 equatorial; O19 on C18 axial; hydrogen bond N10-H···O19 2.07 Å", "delta_e_kj_per_mol": 8.0}

O=C[C@@H]1CCC[C@H](C(=O)Nc2cccc(Cl)c2)[C@H]1OC(F)(F)F:

{"conformer": "1", "shape": "O1-C2-C3-C4 -6°; C6-C7-C8-O9 -126°; C7-C8-N10-C11 179°; C8-N10-C11-C12 -173°; C7-C18-O19-C20 -110°; C2 on C3 axial; C8 on C7 axial; O19 on C18 axial", "delta_e_kj_per_mol": 0.0}
{"conformer": "2", "shape": "O1-C2-C3-C4 146°; C6-C7-C8-O9 -16°; C7-C8-N10-C11 174°; C8-N10-C11-C12 -178°; C7-C18-O19-C20 -108°; C2 on C3 axial; C8 on C7 axial; O19 on C18 axial", "delta_e_kj_per_mol": 2.2}
{"conformer": "3", "shape": "O1-C2-C3-C4 100°; C6-C7-C8-O9 -66°; C7-C8-N10-C11 178°; C8-N10-C11-C12 -2°; C7-C18-O19-C20 -100°; C2 on C3 equatorial; C8 on C7 equatorial; O19 on C18 equatorial", "delta_e_kj_per_mol": 2.7}
{"conformer": "4", "shape": "O1-C2-C3-C4 105°; C6-C7-C8-O9 38°; C7-C8-N10-C11 179°; C8-N10-C11-C12 17°; C7-C18-O19-C20 -144°; hydrogen bond N10-H···O1 2.09 Å", "delta_e_kj_per_mol": 13.3}
{"conformer": "5", "shape": "O1-C2-C3-C4 105°; C6-C7-C8-O9 -15°; C7-C8-N10-C11 179°; C8-N10-C11-C12 -4°; C7-C18-O19-C20 -96°", "delta_e_kj_per_mol": 14.3}